**Enthalpies of isomers (calculated, isolated molecules, 298.15 K, ±0.01 eV)**

C8H13F2N:

isomer,relative enthalpy (eV)
FC(F)[C@@H]1C[C@@H]2CNCC[C@@H]21,0.033
FC(F)[C@@H]1C[C@@H]2CNCC[C@H]21,0.280
FC(F)[C@@H]1C[C@H]2CNCC[C@H]21,0.000
FC(F)[C@@H]1C[C@H]2CNCC[C@@H]21,0.335

C7H8F2O:

isomer,relative enthalpy (eV)
C=C[C@@H](C=O)/C=C\C(F)F,0.098
C=C[C@@H](C=O)/C=C/C(F)F,0.000

C3H6BrNO2S:

isomer,relative enthalpy (eV)
O=C(NCS)OCBr,0.000
N[C@@H](Br)C(=O)OCS,0.211
CS(=O)(=O)[N@@]1C[C@@H]1Br,1.842
O=[N+]([O-])CC[C@@H](S)Br,3.056

C7H13ClN6O:

isomer,relative enthalpy (eV)
ON[C@@H]1CCN(Cn2ncnn2)C[C@H]1Cl,0.000
ON[C@@H]1CCN(Cn2ncnn2)C[C@@H]1Cl,0.022

C8H13ClO2:

isomer,relative enthalpy (eV)
CC(=O)O[C@@H]1CCCC[C@@H]1Cl,0.006
CC(=O)O[C@@H]1CCCC[C@H]1Cl,0.000

C12H22N4O3SSi:

isomer,relative enthalpy (eV)
C=C([C@@H]1CCCC[C@H]1[Si](C)(C)C)S(=O)(=O)Nc1nnon1,0.000
C=C([C@@H]1CCCC[C@@H]1[Si](C)(C)C)S(=O)(=O)Nc1nnon1,0.097

C9H15NO:

isomer,relative enthalpy (eV)
C=C(C)/C=C\C(=O)CN(C)C,0.274
C=C(C)/C=C/C(=O)CN(C)C,0.000

C15H16S:

isomer,relative enthalpy (eV)
C=C[C@@H](C#CC)S/C=C/Cc1ccccc1,0.007
C=C[C@@H](C#CC)S/C=C\Cc1ccccc1,0.000